## Isomers of C12H15NO (computed, isolated molecules, 298.15 K, ±1 kJ/mol)

isomer: ΔH relative to the lowest isomer listed (kJ/mol)
Nc1ccc(CO/C=C\C2CC2)cc1: 0
Nc1ccc(CO/C=C/C2CC2)cc1: 2